Geometry, calculated (gas phase, Å, at the energy minimum)

14
C2H2F3N3O3S
N -2.3698 -0.7687 0.7908
N -1.1535 -1.4171 0.6043
F 2.1839 0.2009 -1.7454
H -0.7083 0.9687 0.0055
N 0.1224 0.3955 -0.0846
O -2.4471 0.4186 0.5161
F 1.1095 2.0418 -1.9414
O -3.2644 -1.4776 1.1930
O 1.2909 1.1277 0.0871
H -1.1657 -2.3242 1.0489
F 2.9878 2.0060 -0.8855
C 0.1171 -0.8225 0.5257
S 1.4082 -1.6810 1.0202
C 1.8890 1.3320 -1.1346
SMILES: O=[N+]([O-])NC(=S)NOC(F)(F)F

23
C8H8FN3O2S
C 0.0309 0.1272 -0.1422
C 1.3944 0.7088 -2.4673
H -1.3047 -0.9922 -1.4010
H -0.8919 -2.3013 2.6343
C -0.8402 0.3781 2.1893
C 1.1758 0.9225 -0.0915
S -0.3399 1.9005 2.5775
C -1.7705 -1.7651 2.9871
N -0.6914 -0.2664 0.9944
C -0.4144 -0.3779 -1.3675
C 0.2661 -0.0932 -2.5380
H 1.5262 1.3106 0.8492
H -2.1120 -2.1554 3.9396
F -2.7754 -2.0221 2.0432
N 2.1207 1.0235 -3.6987
N -1.5190 -0.3851 3.1075
H -1.3673 -0.9946 0.8163
H -0.0671 -0.4715 -3.4908
C 1.8552 1.2176 -1.2639
H -1.8200 0.1140 3.9251
O 1.7055 0.5373 -4.7413
H 2.7402 1.8336 -1.2513
O 3.0989 1.7511 -3.6100
SMILES: O=[N+]([O-])c1ccc(NC(=S)NCF)cc1

24
C8H9N3O3S
C 2.2429 0.1886 0.3344
H 0.4761 0.4292 1.5152
C -2.1825 -0.3617 0.6473
H -1.5437 -2.0791 -0.1190
H -1.1345 1.3164 0.2275
H -3.3010 1.5223 2.1644
H 2.5328 -1.8074 -2.3924
C 0.1353 -0.8728 -0.1659
O -3.9248 2.0898 0.2832
C 0.7244 -1.5165 -1.2592
H -2.4155 2.8477 1.3652
C 2.0622 -1.3197 -1.5537
N -1.8941 0.9495 0.7788
H -4.4353 1.2698 0.2683
N -1.2077 -1.1596 0.1152
C 2.8007 -0.4590 -0.7554
O 4.8255 0.5676 -0.3796
C -2.9081 1.8911 1.2187
N 4.2140 -0.2354 -1.0688
S -3.6467 -1.0321 1.0731
H 0.1238 -2.1671 -1.8795
C 0.9069 -0.0285 0.6383
H 2.8569 0.8328 0.9437
O 4.6924 -0.8660 -1.9998
SMILES: O=[N+]([O-])c1ccc(NC(=S)NCO)cc1

16
CH6B2N2O4S
O 1.0188 -3.4152 -0.4723
H -0.0056 -1.2513 -2.5602
N 0.3687 -1.1956 -0.0401
O 0.3135 -2.1433 -2.3410
H 0.6041 -1.4633 0.9039
C -0.0611 0.0825 -0.1965
N -0.1168 0.8084 0.9492
O -0.4293 2.5673 2.4805
H -0.9248 2.6124 -0.6568
B -0.5148 2.1959 1.1721
H -0.6932 3.4795 2.6069
B 0.5576 -2.2579 -1.0246
H 0.1614 0.3199 1.7872
H 1.1372 -4.0992 -1.1328
O -0.9262 3.0442 0.2145
S -0.4896 0.7157 -1.6901
SMILES: OB(O)NC(=S)NB(O)O